## Computed geometry and vibrations of C=CCC[C@H](N)[S@@](C)=O, C6H13NOS (isolated molecules, Å, at the energy minimum)

22
C6H13NOS
H -3.085 0.289 -2.604
H 2.712 -2.031 1.181
C -0.223 0.698 -0.083
N 0.468 1.297 2.187
O 0.788 -1.382 3.153
H 2.004 -1.135 -0.185
H -0.432 -1.277 -0.938
H -0.729 1.663 -0.148
H 0.623 0.924 3.119
C -0.993 0.161 -2.399
S 0.521 -1.389 1.687
H -2.096 0.774 -4.087
C -0.184 0.309 1.382
H -1.955 -0.475 -0.610
H 2.592 -0.261 1.274
C -2.116 0.423 -3.066
H -0.038 0.309 -2.893
C 2.118 -1.166 0.897
C -0.941 -0.311 -0.980
H 0.797 0.860 -0.445
H 1.367 1.551 1.800
H -1.200 0.170 1.759

Frequencies (harmonic, cm-1): 50, 62, 94, 120, 154, 210, 242, 255, 282, 327, 344, 370, 428, 476, 525, 583, 655, 702, 790, 882, 937, 940, 941, 947, 996, 1011, 1026, 1064, 1084, 1102, 1165, 1221, 1241, 1295, 1304, 1322, 1330, 1341, 1387, 1421, 1452, 1461, 1473, 1489, 1505, 1666, 1697, 3022, 3028, 3044, 3047, 3068, 3088, 3138, 3146, 3147, 3156, 3238, 3472, 3570
Zero-point energy: 493.7 kJ/mol
Entropy at 298.15 K (vibrations below 60 cm^-1 counted as 60): 438.1 J/(mol K)
Rotational constants (GHz): 2.727, 0.661, 0.612